Vibrations of CS(=O)(=O)[C@H](Cc1ccco1)N=O, C7H9NO4S (calculated, gas phase, harmonic)

Vibrational wavenumbers, cm⁻¹: 25, 32, 44, 53, 83, 154, 193, 211, 248, 266, 312, 339, 348, 426, 485, 511, 568, 609, 661, 700, 751, 780, 801, 822, 851, 883, 900, 945, 969, 979, 1006, 1030, 1053, 1108, 1174, 1186, 1193, 1243, 1252, 1276, 1324, 1355, 1360, 1391, 1425, 1459, 1464, 1472, 1551, 1578, 1649, 3062, 3067, 3088, 3131, 3168, 3178, 3260, 3271, 3295
Zero-point energy: 425 kJ/mol
Entropy at 298.15 K (vibrations below 60 cm^-1 counted as 60): 481.9 J/(mol K)
Rotational constants (GHz): 1.565, 0.409, 0.381